## Geometry, computed (isolated molecules, Å, at the energy minimum)

24
C10H10O3S
C -1.66 1.53 2.25
C -0.70 -0.77 -2.37
H 2.12 -0.01 2.92
H -2.24 -0.44 1.03
S -2.71 0.05 2.18
C 2.13 -0.85 -0.37
O 0.56 -0.32 -2.07
C -0.89 -0.78 -3.85
H -1.76 2.11 1.33
C 2.56 -0.75 0.94
H -0.17 -1.44 -4.31
C -0.22 1.19 2.57
C 0.59 0.51 1.52
C 1.80 -0.09 1.89
H -0.72 0.22 -4.24
C 0.93 -0.25 -0.73
H -1.90 -1.11 -4.08
O -1.50 -1.10 -1.54
H 2.70 -1.37 -1.12
H -0.76 0.90 -0.12
O 0.24 1.43 3.66
C 0.16 0.44 0.20
H 3.50 -1.21 1.23
H -2.05 2.13 3.08

Structure: CC(=O)Oc1cccc(C(=O)CS)c1

40
C13H23N3O
H 0.27 -3.24 -0.29
H 2.53 0.31 2.32
H 1.26 -0.95 0.47
H -1.77 3.30 1.52
H 1.55 2.57 2.68
C 0.33 -0.63 0.94
H -0.71 -0.08 -2.99
C 0.18 3.16 0.53
C -0.68 -0.35 -1.94
H 1.36 -3.67 -2.76
C 0.58 -0.58 2.44
C -0.47 -2.47 -0.52
N 0.52 -3.57 -3.28
H 0.47 3.97 1.20
H -0.36 -0.40 2.97
N -0.68 -1.65 0.66
H -1.62 1.01 1.81
H 0.95 -1.55 2.76
H 1.13 0.70 -1.46
H 1.72 0.58 3.87
C 0.07 0.75 -1.18
C -0.40 -2.61 -2.98
H 0.43 3.48 -0.48
C -1.33 2.82 0.65
C -0.04 -1.72 -1.81
N 1.00 1.79 2.34
H 1.89 1.79 0.41
O -1.44 -2.50 -3.59
H -1.73 -0.40 -1.63
C -0.03 0.76 0.35
H 0.28 -4.25 -3.98
C -1.41 1.28 0.78
C 0.90 1.87 0.89
H -2.21 0.88 0.16
H -1.60 -1.24 0.64
C 1.56 0.53 2.79
H -1.41 -2.98 -0.72
H 1.05 -1.59 -1.79
H -0.29 1.71 -1.55
H -1.87 3.18 -0.22

Structure: NC(=O)[C@H]1CC[C@]23CCC[C@H]2NCC[C@H]3NC1

40
C13H23N3O
H 1.69 0.87 3.55
C 2.44 -1.63 0.26
H 1.06 2.42 0.27
H 2.24 0.69 1.25
H -2.94 0.42 -2.06
C -1.07 -0.24 0.85
C 0.73 -0.16 -0.85
H 0.19 -1.10 -0.96
C 0.28 0.42 0.51
C -2.21 0.16 -0.09
C 1.37 0.08 1.54
H -0.69 2.40 0.37
H -2.48 1.20 0.12
H 2.27 -1.58 2.31
N 0.46 0.72 -1.98
C 0.29 2.06 2.30
H 3.52 -1.71 0.44
C -1.79 -1.29 -2.22
H -1.11 1.22 -3.22
N -2.31 -2.35 -1.54
H 2.10 -2.60 -0.11
H 2.46 -1.00 -1.80
H -1.14 2.04 -1.67
H 0.74 0.22 -2.82
O -1.25 -1.44 -3.30
C 0.21 1.93 0.75
H 2.83 0.30 -0.69
C -2.00 0.09 -1.62
H -0.69 2.24 2.73
C -0.95 1.08 -2.15
H -3.10 -0.42 0.17
N 1.70 -1.32 1.51
H 0.12 0.10 3.31
H 0.92 2.90 2.59
C 2.20 -0.57 -0.83
C 0.88 0.72 2.83
H -1.39 0.02 1.86
H -2.58 -2.26 -0.58
H -0.92 -1.32 0.85
H -2.12 -3.26 -1.90

Structure: NC(=O)[C@H]1CC[C@@]23CCC[C@H]2NCC[C@@H]3NC1

14
C5H7NO
C 0.50 -0.24 -0.73
C 0.99 0.82 -1.60
C -0.55 -0.06 1.44
H 1.32 0.95 0.93
C -1.04 -0.34 -0.73
H -0.56 -0.55 2.40
N 1.35 1.67 -2.30
C 0.83 -0.00 0.77
H 0.93 -1.18 -1.06
H 1.47 -0.79 1.14
H -0.97 0.95 1.55
O -1.36 -0.82 0.55
H -1.48 0.65 -0.90
H -1.42 -1.04 -1.47

Structure: N#C[C@H]1CCOC1

24
C7H6BF3N4O3
H 0.86 -2.62 2.95
N -2.88 -1.67 5.23
H 0.88 0.11 -3.10
N 1.05 -1.54 0.92
O -0.85 1.09 -1.46
C -2.05 1.66 -1.13
C 0.98 -0.33 -1.03
H 1.61 2.22 -1.93
F -2.36 2.46 -2.13
C -0.26 0.20 -0.60
C 1.63 0.08 -2.31
O -1.87 -1.02 3.09
N 1.60 -1.19 -0.25
H 3.09 1.40 -1.41
H 2.36 -0.69 -2.56
N -0.82 -0.12 0.52
F -1.98 2.37 -0.02
C -0.12 -1.01 1.26
C -2.37 -1.39 4.23
C 2.32 1.43 -2.18
H 2.80 1.71 -3.12
B -0.65 -1.51 2.66
F -3.01 0.75 -1.00
O 0.04 -2.38 3.40

Structure: CCc1nnc(B(O)OC#N)nc1OC(F)(F)F